## Bond dissociation enthalpies, computed (isolated molecules, 298.15 K, ±0.4 kcal/mol)

### NCN1CCN=N1

bond: radicals formed | bond dissociation enthalpy (kcal/mol)
- N-H: [NH]CN1CCN=N1 + hydrogen atom, [H] | 101.6
- C-H: N[CH]N1CCN=N1 + hydrogen atom, [H] | 93.7
- C-H: NCN1[CH]CN=N1 + hydrogen atom, [H] | 89.9
- C-H: NCN1C[CH]N=N1 + hydrogen atom, [H] | 82.2
- C-N: amino radical, [NH2] + [CH2]N1CCN=N1 | 81.8
- C-N: [CH2]N + C1CN=N[N]1 | 74.7

### NN1CCN=N1

- C-H: NN1[CH]CN=N1 + hydrogen atom, [H] | 92.5
- C-H: NN1C[CH]N=N1 + hydrogen atom, [H] | 83.4
- N-H: [NH]N1CCN=N1 + hydrogen atom, [H] | 81.9
- N-N: amino radical, [NH2] + C1CN=N[N]1 | 61.3

### O=C(O)CC1CN=NN1

- O-H: [O]C(=O)CC1CN=NN1 + hydrogen atom, [H] | 111.2
- C-O: O=[C]CC1CN=NN1 + hydroxyl radical, [OH] | 110.3
- C-H: O=C(O)[CH]C1CN=NN1 + hydrogen atom, [H] | 95.9
- N-H: O=C(O)CC1CN=N[N]1 + hydrogen atom, [H] | 93.9
- C-C: O=[C]O + [CH2]C1CN=NN1 | 93.8
- C-H: O=C(O)C[C]1CN=NN1 + hydrogen atom, [H] | 90.5
- C-H: O=C(O)CC1[CH]N=NN1 + hydrogen atom, [H] | 83.1
- C-C: [CH2]C(=O)O + [CH]1CN=NN1 | 78.8